Reaction enthalpies from bond strengths, computed (gas phase, 298.15 K, bond dissociation enthalpies in kJ/mol, from a machine-learned potential, ±2 kJ/mol)

1-tert-butylnaphthalene, CC(C)(C)c1cccc2ccccc12 + hydrogen, [H][H] -> 1-isopropylnaphthalene, CC(C)c1cccc2ccccc12 + methane, C: ΔH -65.1 kJ/mol
  broken: C-C in 1-tert-butylnaphthalene, CC(C)(C)c1cccc2ccccc12 309.9, H-H in hydrogen, [H][H] 435.4
  formed: C-H in 1-isopropylnaphthalene, CC(C)c1cccc2ccccc12 372.4, C-H in methane, C 438.0

CCNS(=O)(=O)CC(C)C + hydrogen peroxide, OO -> 2-propanol, CC(C)O + CCNS(=O)(=O)CO: ΔH -216.0 kJ/mol
  broken: C-C in CCNS(=O)(=O)CC(C)C 376.8, O-O in hydrogen peroxide, OO 209.5
  formed: C-O in 2-propanol, CC(C)O 398.9, C-O in CCNS(=O)(=O)CO 403.4